# Calculated proton affinities (gas phase, 298.15 K, from a machine-learned potential, ±0.5 kcal/mol)

## COC(C)(C)CCl

{"ion_formed": "C[OH+]C(C)(C)CCl", "atom": "O", "proton_affinity_kcal_per_mol": 200.3}

## N#Cc1ccnc(CO)c1

{"ion_formed": "N#Cc1cc[nH+]c(CO)c1", "atom": "N", "proton_affinity_kcal_per_mol": 217.1}
{"ion_formed": "[NH+]#Cc1ccnc(CO)c1", "atom": "N", "proton_affinity_kcal_per_mol": 188.5}

## CC(=O)Nc1ccc2cc(CN)oc2c1

{"ion_formed": "CC(=O)Nc1ccc2cc(C[NH3+])oc2c1", "atom": "N", "proton_affinity_kcal_per_mol": 220.9}
{"ion_formed": "CC(=[OH+])Nc1ccc2cc(CN)oc2c1", "atom": "O", "proton_affinity_kcal_per_mol": 216.9}

## CC(=O)Nc1cnc(N(C)C)cn1

{"ion_formed": "CC(=O)Nc1cnc(N(C)C)c[nH+]1", "atom": "N", "proton_affinity_kcal_per_mol": 229.5}
{"ion_formed": "CC(=O)Nc1c[nH+]c(N(C)C)cn1", "atom": "N", "proton_affinity_kcal_per_mol": 227.1}
{"ion_formed": "CC(=[OH+])Nc1cnc(N(C)C)cn1", "atom": "O", "proton_affinity_kcal_per_mol": 226.5}
{"ion_formed": "CC(=O)Nc1cnc([NH+](C)C)cn1", "atom": "N", "proton_affinity_kcal_per_mol": 221.6}

## Sc1ccc(Cc2ccccc2)nc1

{"ion_formed": "Sc1ccc(Cc2ccccc2)[nH+]c1", "atom": "N", "proton_affinity_kcal_per_mol": 230.3}
{"ion_formed": "[SH2+]c1ccc(Cc2ccccc2)nc1", "atom": "S", "proton_affinity_kcal_per_mol": 186.4}

## CC(C)c1cocc1S

{"ion_formed": "CC(C)c1cocc1[SH2+]", "atom": "S", "proton_affinity_kcal_per_mol": 187.0}

## CC(C)(C)C(C)(C)CC(=O)O

{"ion_formed": "CC(C)(C)C(C)(C)CC(O)=[OH+]", "atom": "O", "proton_affinity_kcal_per_mol": 198.0}

## CC(C)CCCCC(N)=O

{"ion_formed": "CC(C)CCCCC(N)=[OH+]", "atom": "O", "proton_affinity_kcal_per_mol": 211.6}

## CC(C)CC(CC=O)c1ccc(F)cc1

{"ion_formed": "CC(C)CC(CC=[OH+])c1ccc(F)cc1", "atom": "O", "proton_affinity_kcal_per_mol": 198.9}

## C#CCCOC(=O)Cc1cccs1

{"ion_formed": "C#CCCOC(=[OH+])Cc1cccs1", "atom": "O", "proton_affinity_kcal_per_mol": 205.9}
{"ion_formed": "C#CCC[OH+]C(=O)Cc1cccs1", "atom": "O", "proton_affinity_kcal_per_mol": 189.4}